# Computed enthalpies of homolysis (gas phase, 298.15 K, machine-learned potential, ±0.02 eV)

## CCC=CC(=O)CS(C)(=O)=O

| bond | radicals formed | enthalpy of homolysis (eV) |
| --- | --- | --- |
| C-C | [CH3] + [CH2]C=CC(=O)CS(C)(=O)=O | 3.145 |
| C-C | [CH2]C + [CH]=CC(=O)CS(C)(=O)=O | 4.423 |
| C-C | [CH]=CCC + CS(=O)(=O)C[C]=O | 4.377 |
| C-C | CCC=C[C]=O + [CH2]S(C)(=O)=O | 3.699 |
| C-S | [CH2]C(=O)C=CCC + C[S](=O)=O | 2.837 |
| C-S | CCC=CC(=O)C[S](=O)=O + [CH3] | 3.216 |
| C-H | [CH2]CC=CC(=O)CS(C)(=O)=O + [H] | 4.423 |
| C-H | C[CH]C=CC(=O)CS(C)(=O)=O + [H] | 3.495 |
| C-H | CC[C]=CC(=O)CS(C)(=O)=O + [H] | 4.649 |
| C-H | CCC=[C]C(=O)CS(C)(=O)=O + [H] | 4.738 |
| C-H | CCC=CC(=O)[CH]S(C)(=O)=O + [H] | 4.275 |
| C-H | [CH2]S(=O)(=O)CC(=O)C=CCC + [H] | 4.533 |

## OB(O)C1CCC1c1ccncc1

| bond | radicals formed | enthalpy of homolysis (eV) |
| --- | --- | --- |
| B-O | [OH] + O[B]C1CCC1c1ccncc1 | 6.469 |
| C-B | O[B]O + [CH]1CCC1c1ccncc1 | 4.457 |
| C-C | OB(O)C1[CH]CC1 + [c]1ccncc1 | 4.490 |
| O-H | [O]B(O)C1CCC1c1ccncc1 + [H] | 4.883 |
| C-H | OB(O)[C]1CCC1c1ccncc1 + [H] | 3.975 |
| C-H | OB(O)C1[CH]CC1c1ccncc1 + [H] | 4.309 |
| C-H | OB(O)C1C[CH]C1c1ccncc1 + [H] | 4.349 |
| C-H | OB(O)C1CC[C]1c1ccncc1 + [H] | 3.694 |
| C-H | OB(O)C1CCC1c1[c]cncc1 + [H] | 4.928 |
| C-H | OB(O)C1CCC1c1c[c]ncc1 + [H] | 4.647 |

## NCCC(O)CO

| bond | radicals formed | enthalpy of homolysis (eV) |
| --- | --- | --- |
| C-N | [NH2] + [CH2]CC(O)CO | 3.852 |
| C-C | [CH2]N + [CH2]C(O)CO | 3.736 |
| C-C | [CH2]CN + O[CH]CO | 3.904 |
| C-O | NCC[CH]CO + [OH] | 4.271 |
| C-C | NCC[CH]O + [CH2]O | 3.649 |
| C-O | [CH2]C(O)CCN + [OH] | 4.214 |
| N-H | [NH]CCC(O)CO + [H] | 4.365 |
| C-H | N[CH]CC(O)CO + [H] | 4.036 |
| C-H | NC[CH]C(O)CO + [H] | 4.396 |
| C-H | NCC[C](O)CO + [H] | 4.046 |
| O-H | NCCC([O])CO + [H] | 4.690 |
| C-H | NCCC(O)[CH]O + [H] | 4.123 |
| O-H | NCCC(O)C[O] + [H] | 4.614 |

## NCC(CCCO)Cc1ccccc1

| bond | radicals formed | enthalpy of homolysis (eV) |
| --- | --- | --- |
| C-N | [NH2] + [CH2]C(CCCO)Cc1ccccc1 | 3.789 |
| C-C | [CH2]N + OCCC[CH]Cc1ccccc1 | 3.475 |
| C-C | NC[CH]Cc1ccccc1 + [CH2]CCO | 3.917 |
| C-C | [CH2]C(CN)Cc1ccccc1 + [CH2]CO | 3.897 |
| C-C | [CH2]CC(CN)Cc1ccccc1 + [CH2]O | 3.772 |
| C-O | [CH2]CCC(CN)Cc1ccccc1 + [OH] | 4.160 |
| C-C | NC[CH]CCCO + [CH2]c1ccccc1 | 3.212 |
| C-C | [CH2]C(CN)CCCO + [c]1ccccc1 | 4.450 |
| N-H | [NH]CC(CCCO)Cc1ccccc1 + [H] | 4.360 |
| C-H | N[CH]C(CCCO)Cc1ccccc1 + [H] | 3.991 |
| C-H | NC[C](CCCO)Cc1ccccc1 + [H] | 4.094 |
| C-H | NCC([CH]CCO)Cc1ccccc1 + [H] | 4.166 |
| C-H | NCC(C[CH]CO)Cc1ccccc1 + [H] | 4.196 |
| C-H | NCC(CC[CH]O)Cc1ccccc1 + [H] | 4.016 |
| O-H | NCC(CCC[O])Cc1ccccc1 + [H] | 4.599 |
| C-H | NCC([CH]c1ccccc1)CCCO + [H] | 3.825 |
| C-H | NCC(CCCO)Cc1[c]cccc1 + [H] | 4.873 |
| C-H | NCC(CCCO)Cc1c[c]ccc1 + [H] | 4.879 |
| C-H | NCC(CCCO)Cc1cc[c]cc1 + [H] | 4.896 |

## NCc1cccc(C=CCc2ccccc2)c1

| bond | radicals formed | enthalpy of homolysis (eV) |
| --- | --- | --- |
| C-N | [NH2] + [CH2]c1cccc(C=CCc2ccccc2)c1 | 3.165 |
| C-C | [CH2]N + [c]1cccc(C=CCc2ccccc2)c1 | 4.116 |
| C-C | NCc1c[c]ccc1 + [CH]=CCc1ccccc1 | 5.072 |
| C-C | [CH]=Cc1cccc(CN)c1 + [CH2]c1ccccc1 | 3.899 |
| C-C | [CH2]C=Cc1cccc(CN)c1 + [c]1ccccc1 | 3.628 |
| N-H | [NH]Cc1cccc(C=CCc2ccccc2)c1 + [H] | 4.352 |
| C-H | N[CH]c1cccc(C=CCc2ccccc2)c1 + [H] | 3.477 |
| C-H | NCc1[c]ccc(C=CCc2ccccc2)c1 + [H] | 4.887 |
| C-H | NCc1c[c]cc(C=CCc2ccccc2)c1 + [H] | 4.868 |
| C-H | NCc1cc[c]c(C=CCc2ccccc2)c1 + [H] | 4.858 |
| C-H | NCc1cccc([C]=CCc2ccccc2)c1 + [H] | 4.508 |
| C-H | NCc1cccc(C=[C]Cc2ccccc2)c1 + [H] | 4.673 |
| C-H | NCc1cccc(C=C[CH]c2ccccc2)c1 + [H] | 3.383 |
| C-H | NCc1cccc(C=CCc2[c]cccc2)c1 + [H] | 4.884 |
| C-H | NCc1cccc(C=CCc2c[c]ccc2)c1 + [H] | 4.877 |
| C-H | NCc1cccc(C=CCc2cc[c]cc2)c1 + [H] | 4.890 |
| C-H | NCc1[c]c(C=CCc2ccccc2)ccc1 + [H] | 4.886 |

## C=CC=C(C(=O)C(F)(F)F)C1CCC1

| bond | radicals formed | enthalpy of homolysis (eV) |
| --- | --- | --- |
| C-C | [CH]=C + [CH]=C(C(=O)C(F)(F)F)C1CCC1 | 4.977 |
| C-C | C=CC=[C]C1CCC1 + O=[C]C(F)(F)F | 4.176 |
| C-C | C=CC=C([C]=O)C1CCC1 + F[C](F)F | 3.545 |
| C-F | C=CC=C(C(=O)[C](F)F)C1CCC1 + [F] | 5.130 |
| C-C | C=CC=[C]C(=O)C(F)(F)F + [CH]1CCC1 | 4.437 |
| C-H | [CH]=CC=C(C(=O)C(F)(F)F)C1CCC1 + [H] | 4.866 |
| C-H | C=[C]C=C(C(=O)C(F)(F)F)C1CCC1 + [H] | 4.135 |
| C-H | C=C[C]=C(C(=O)C(F)(F)F)C1CCC1 + [H] | 4.289 |
| C-H | C=CC=C([C]1CCC1)C(=O)C(F)(F)F + [H] | 3.532 |
| C-H | C=CC=C(C(=O)C(F)(F)F)C1[CH]CC1 + [H] | 4.380 |
| C-H | C=CC=C(C(=O)C(F)(F)F)C1C[CH]C1 + [H] | 4.359 |